Conformers of O=C(O)c1ncccc1Br (computed, isolated molecules, atoms numbered as in the SMILES, hydrogens last, ±0.4 kJ/mol)

conformer: shape | relative energy (kJ/mol)
- 1: O1-C2-O3-H11 -180°; O1-C2-C4-N5 -180°; hydrogen bond O3-H···N5 1.91 Å | 0.0
- 2: O1-C2-O3-H11 -1°; O1-C2-C4-N5 131° | 14.0
- 3: O1-C2-O3-H11 0°; O1-C2-C4-N5 2° | 26.0